Computed forces (±0.009 eV/Å), one bond to hydrogen stretched or pressed. Atoms in the order of the SMILES, hydrogens last

molecule                bond     relaxed length (Å)  length (Å)  force on H, away from its neighbour (eV/Å)  energy above the relaxed shape (eV)
C=CCC(=O)OC(C)C         C3–H14   1.089               1.416       -4.501                                      0.993
C(=C\C1CCC1)/Oc1ccccc1  C11–H25  1.080               1.404       -4.788                                      1.046